# Bond strengths of CC(CC(N)=O)CC1CC1, calculated (isolated molecules, 298.15 K, ±2 kJ/mol)

bond	radicals formed	bond dissociation enthalpy (kJ/mol)
C-C	C[CH]CC1CC1 + [CH2]C(N)=O	357
C-C	C[CH]CC(N)=O + [CH2]C1CC1	357
C-C	[CH2]C(C)CC1CC1 + N[C]=O	368
C-C	[CH3] (methyl radical) + NC(=O)C[CH]CC1CC1	373
C-H	CC([CH]C(N)=O)CC1CC1 + [H] (hydrogen atom)	396
C-H	C[C](CC(N)=O)CC1CC1 + [H] (hydrogen atom)	405
C-H	CC([CH]C1CC1)CC(N)=O + [H] (hydrogen atom)	409
C-N	CC(C[C]=O)CC1CC1 + [NH2] (amino radical)	412
C-C	[CH2]C(C)CC(N)=O + [CH]1CC1	413
C-H	[CH2]C(CC(N)=O)CC1CC1 + [H] (hydrogen atom)	425
C-H	CC(C[C]1CC1)CC(N)=O + [H] (hydrogen atom)	443
C-H	CC(CC(N)=O)CC1[CH]C1 + [H] (hydrogen atom)	455
N-H	CC(CC([NH])=O)CC1CC1 + [H] (hydrogen atom)	467